Conformers (calculated, gas phase, atoms numbered as in the SMILES, hydrogens last, machine-learned potential, ±0.4 kJ/mol)

**CCC/N=C/[N+](=O)[O-]**

conformer,shape,ΔE (kJ/mol)
1,C1-C2-C3-N4 -177°; C2-C3-N4-C5 -119°; N4-C5-N6-O7 0°,0.0
2,C1-C2-C3-N4 63°; C2-C3-N4-C5 124°; N4-C5-N6-O7 -180°,0.2
3,C1-C2-C3-N4 179°; C2-C3-N4-C5 179°; N4-C5-N6-O7 2°,7.6

**CCC/N=C\[N+](=O)[O-]**

conformer,shape,ΔE (kJ/mol)
1,C1-C2-C3-N4 175°; C2-C3-N4-C5 99°; N4-C5-N6-O7 -36°,0.0
2,C1-C2-C3-N4 -64°; C2-C3-N4-C5 -161°; N4-C5-N6-O7 152°,1.1
3,C1-C2-C3-N4 -178°; C2-C3-N4-C5 -157°; N4-C5-N6-O7 149°,1.5

**O=C(N[C@@H]1C[C@@H]2C[C@@H]21)[C@@H]1CCCN1**

conformer,shape,ΔE (kJ/mol)
1,O1-C2-N3-C4 -3°; C2-N3-C4-C5 -81°; O1-C2-C9-C10 102°; hydrogen bond N13-H···O1 2.19 Å,0.0
2,O1-C2-N3-C4 -4°; C2-N3-C4-C5 -77°; O1-C2-C9-C10 108°; hydrogen bond N13-H···O1 2.21 Å,0.0
3,O1-C2-N3-C4 -4°; C2-N3-C4-C5 -81°; O1-C2-C9-C10 -34°,0.9
4,O1-C2-N3-C4 0°; C2-N3-C4-C5 -140°; O1-C2-C9-C10 -31°,2.6
5,O1-C2-N3-C4 3°; C2-N3-C4-C5 -171°; O1-C2-C9-C10 -27°,3.4